A molecule relaxed and distorted: calculated positions (Å); atoms in the order of the SMILES, hydrogens last

**O=C(/C=C/[C@H]1CO1)OC[SiH3]**

Relaxed:
O1: at (-0.855, 0.823, 1.155)
C2: at (-0.721, 0.371, 0.039)
C3: at (0.541, 0.324, -0.723)
C4: at (1.659, 0.811, -0.183)
C5: at (2.968, 0.784, -0.860)
C6: at (3.672, -0.487, -1.081)
O7: at (3.011, 0.186, -2.151)
O8: at (-1.731, -0.163, -0.652)
C9: at (-3.011, -0.121, 0.022)
Si10: at (-3.003, -0.750, 1.814)
H11: at (0.529, -0.107, -1.712)
H12: at (1.617, 1.251, 0.807)
H13: at (3.573, 1.677, -0.762)
H14: at (3.192, -1.402, -0.756)
H15: at (4.752, -0.496, -1.141)
H16: at (-3.655, -0.737, -0.599)
H17: at (-3.384, 0.905, -0.011)
H18: at (-4.268, -1.507, 1.966)
H19: at (-3.005, 0.327, 2.812)
H20: at (-1.884, -1.687, 2.016)

387.8 kJ/mol higher:
O1: at (-0.844, 0.834, 1.058)
C2: at (-0.720, 0.430, 0.048)
C3: at (0.407, 0.288, -0.718)
C4: at (1.573, 0.795, -0.240)
C5: at (2.920, 0.809, -1.022)
C6: at (3.597, -0.514, -1.012)
O7: at (3.153, 0.122, -2.101)
O8: at (-1.550, -0.211, -0.621)
C9: at (-2.952, -0.108, 0.036)
Si10: at (-3.088, -0.701, 1.709)
H11: at (0.497, -0.155, -1.631)
H12: at (1.547, 1.228, 0.848)
H13: at (3.693, 1.741, -0.717)
H14: at (3.252, -1.477, -0.624)
H15: at (4.720, -0.495, -1.119)
H16: at (-3.616, -0.691, -0.622)
H17: at (-3.374, 0.978, -0.072)
H18: at (-4.272, -1.530, 1.989)
H19: at (-2.877, 0.339, 2.787)
H20: at (-1.746, -1.725, 1.960)